Geometry and vibrations of C=CC/C=C/C=C/B(O)O, C7H11BO2, computed (gas phase, Å, at the energy minimum):

21
C=CC/C=C/C=C/B(O)O
H 0.961 0.022 3.123
O -3.443 0.152 -3.771
H 3.261 0.380 3.699
C -0.416 -0.362 0.237
H 2.926 -1.292 1.154
C 0.518 0.168 1.040
H 4.595 -0.351 2.649
C 2.618 -0.718 2.021
H 0.879 1.171 0.834
B -2.486 0.642 -2.922
H -2.287 -1.164 -1.504
C 3.541 -0.202 2.830
C -0.982 0.343 -0.897
C 1.137 -0.543 2.205
H -0.779 -1.366 0.429
C -1.927 -0.159 -1.716
H 0.659 -1.518 2.320
H -3.731 -0.731 -3.543
H -0.606 1.344 -1.087
H -2.427 2.287 -3.936
O -2.011 1.896 -3.165

Vibrational wavenumbers, cm⁻¹: 32, 51, 79, 82, 103, 190, 204, 244, 300, 377, 408, 435, 501, 506, 550, 560, 648, 669, 806, 845, 879, 910, 937, 949, 978, 1012, 1020, 1034, 1036, 1074, 1129, 1159, 1213, 1257, 1295, 1318, 1323, 1332, 1344, 1398, 1424, 1456, 1480, 1650, 1688, 1700, 3027, 3074, 3113, 3136, 3142, 3143, 3150, 3154, 3236, 3864, 3898
Zero-point energy: 452 kJ/mol
Entropy at 298.15 K (vibrations below 60 cm^-1 counted as 60): 446.2 J/(mol K)
Rotational constants (GHz): 5.246, 0.344, 0.332